## Vibrations, computed (isolated molecules, harmonic)

### NC[C@@H]1O[C@H](S)C[C@@H]2CCC[C@@H]21, C9H17NOS

Harmonic vibrations (cm^-1): 81, 97, 120, 129, 167, 189, 211, 233, 270, 284, 340, 372, 404, 416, 480, 506, 628, 666, 708, 780, 807, 823, 852, 877, 892, 908, 919, 949, 974, 999, 1019, 1046, 1052, 1059, 1076, 1109, 1122, 1142, 1161, 1188, 1210, 1231, 1238, 1249, 1280, 1283, 1300, 1312, 1320, 1328, 1337, 1350, 1358, 1369, 1379, 1400, 1412, 1452, 1478, 1494, 1502, 1507, 1524, 1654, 2697, 2980, 2988, 3002, 3024, 3034, 3040, 3051, 3056, 3068, 3072, 3088, 3097, 3100, 3118, 3508, 3594
Zero-point energy: 673 kJ/mol
Entropy at 298.15 K (vibrations below 60 cm^-1 counted as 60): 449.6 J/(mol K)
Rotational constants (GHz): 0.897, 0.739, 0.458

### NC[C@@H]1OC[C@@H](B(O)O)[C@@H]2CCC[C@@H]21, C9H18BNO3

Harmonic vibrations (cm^-1): 34, 61, 96, 113, 120, 147, 186, 210, 224, 246, 257, 318, 379, 412, 425, 461, 495, 539, 559, 586, 622, 651, 663, 676, 796, 822, 845, 853, 893, 909, 922, 940, 984, 993, 1020, 1024, 1029, 1042, 1055, 1081, 1086, 1104, 1123, 1142, 1168, 1186, 1196, 1226, 1236, 1250, 1260, 1296, 1306, 1308, 1318, 1330, 1337, 1347, 1354, 1376, 1386, 1393, 1403, 1413, 1432, 1439, 1494, 1500, 1505, 1516, 1523, 1663, 2962, 2971, 2991, 3011, 3018, 3034, 3040, 3054, 3067, 3082, 3095, 3098, 3116, 3119, 3510, 3595, 3850, 3878
Zero-point energy: 740 kJ/mol
Entropy at 298.15 K (vibrations below 60 cm^-1 counted as 60): 485.8 J/(mol K)
Rotational constants (GHz): 1.154, 0.463, 0.381

### NC[C@@H]1OCC[C@@H]1C#C[C@@H]1CC[C@H](CC(=O)c2ncccn2)O1, C17H21N3O3

Harmonic vibrations (cm^-1): 15, 28, 36, 51, 54, 62, 76, 83, 98, 122, 132, 142, 154, 200, 212, 229, 282, 301, 314, 320, 347, 364, 400, 403, 436, 444, 494, 516, 516, 564, 583, 612, 634, 641, 699, 709, 742, 793, 802, 818, 826, 836, 858, 874, 889, 921, 929, 939, 956, 962, 972, 982, 1007, 1010, 1017, 1029, 1033, 1041, 1075, 1082, 1089, 1105, 1108, 1122, 1130, 1138, 1147, 1150, 1176, 1197, 1204, 1217, 1231, 1246, 1248, 1280, 1295, 1301, 1304, 1307, 1322, 1326, 1336, 1347, 1351, 1370, 1378, 1380, 1392, 1400, 1413, 1418, 1450, 1453, 1470, 1487, 1488, 1503, 1505, 1537, 1607, 1614, 1665, 1769, 2297, 3030, 3034, 3044, 3050, 3053, 3058, 3068, 3072, 3078, 3090, 3097, 3106, 3108, 3130, 3132, 3141, 3175, 3179, 3216, 3484, 3566
Zero-point energy: 962 kJ/mol
Entropy at 298.15 K (vibrations below 60 cm^-1 counted as 60): 644.8 J/(mol K)
Rotational constants (GHz): 0.272, 0.215, 0.134

### NC[C@@H]1OCC[C@@H]1C#C[C@H]1CC[C@H](CC(=O)c2ncccn2)O1, C17H21N3O3

Harmonic vibrations (cm^-1): 10, 15, 16, 27, 46, 55, 75, 84, 87, 104, 123, 140, 143, 188, 210, 237, 260, 270, 302, 332, 364, 398, 398, 404, 435, 446, 458, 506, 547, 559, 583, 635, 642, 666, 687, 718, 781, 796, 810, 819, 822, 826, 842, 876, 878, 891, 922, 935, 956, 980, 987, 1001, 1005, 1007, 1014, 1024, 1031, 1038, 1066, 1080, 1090, 1094, 1106, 1114, 1123, 1146, 1158, 1161, 1178, 1200, 1211, 1216, 1222, 1235, 1248, 1277, 1278, 1286, 1292, 1303, 1325, 1327, 1329, 1334, 1349, 1368, 1375, 1381, 1384, 1399, 1428, 1448, 1453, 1454, 1472, 1488, 1494, 1503, 1510, 1534, 1609, 1616, 1660, 1768, 2299, 3006, 3021, 3039, 3039, 3054, 3064, 3069, 3070, 3077, 3082, 3094, 3096, 3104, 3122, 3134, 3139, 3179, 3184, 3220, 3502, 3585
Zero-point energy: 961 kJ/mol
Entropy at 298.15 K (vibrations below 60 cm^-1 counted as 60): 650.6 J/(mol K)
Rotational constants (GHz): 0.444, 0.122, 0.108